A distorted molecule, computed positions (nm), displacements from the relaxed shape (nm), forces (kJ/mol/nm, ±9) and work on the way back, half of force times distance (kJ/mol). Atoms in the order of the SMILES, hydrogens last

N#CCCOC(=N)CC(N)=O:

atom x y z dx dy dz Fx Fy Fz work
N1 -0.2844 0.0253 0.1216 0.0053 -0.0062 -0.0009 -15803 24212 -723 116.6
C2 -0.2313 -0.0598 0.1244 -0.0135 -0.0010 0.0082 17822 -24698 764 104.8
C3 -0.1149 -0.1620 0.1194 0.0056 0.0056 0.0118 -4484 -2009 -2030 30.2
C4 0.0156 -0.1134 0.1673 0.0004 0.0094 0.0070 1134 -4526 -2139 28.5
O5 0.0556 -0.0049 0.0849 -0.0045 0.0001 -0.0085 -2273 428 6984 24.5
C6 0.1133 -0.0240 -0.0210 -0.0003 -0.0016 0.0091 3321 -3297 -9775 42.3
N7 0.1243 -0.1401 -0.0895 -0.0001 -0.0021 -0.0090 -4431 1726 9845 45.9
C8 0.1477 0.1070 -0.0879 -0.0029 -0.0028 0.0029 3465 -434 -1999 7.3
C9 0.0300 0.1724 -0.1579 -0.0028 -0.0073 0.0005 8064 -678 -3738 9.7
N10 -0.0694 0.1822 -0.0926 0.0084 -0.0121 -0.0104 -13241 1124 8905 108.7
O11 0.0360 0.2180 -0.2692 -0.0055 -0.0020 0.0035 911 309 -2292 6.8
H12 -0.1131 -0.1944 0.0052 -0.0021 0.0045 0.0013 266 580 2357 -2.6
H13 -0.1546 -0.2548 0.1782 0.0016 -0.0023 0.0123 1037 1519 -927 6.6
H14 0.0831 -0.2213 0.1462 -0.0045 -0.0186 -0.0006 -1162 3462 603 29.8
H15 0.0056 -0.0982 0.2710 -0.0031 -0.0037 0.0060 738 1217 1015 0.4
H16 0.1680 -0.1375 -0.1673 0.0012 -0.0050 0.0050 3702 1000 -6332 16.1
H17 0.2369 0.0945 -0.1753 0.0105 -0.0013 -0.0082 -2489 131 2416 23.1
H18 0.1907 0.1708 -0.0102 0.0008 -0.0042 0.0025 -183 319 -223 1.0
H19 -0.1589 0.2243 -0.1383 0.0003 -0.0111 -0.0141 2429 -952 961 1.1
H20 -0.0904 0.1566 0.0158 -0.0049 0.0021 0.0062 1178 568 -3670 13.7

Sum of the work: 614.7 kJ/mol. Energy above the relaxed shape: 590.6 kJ/mol